Computed enthalpies of isomers (gas phase, 298.15 K)

C8H12N4O4S4 (±0.3 kcal/mol)

isomer                                        enthalpy above the lowest of these (kcal/mol)
NS(=O)(=O)[C@@]1(Sc2nnsn2)C[C@H](OCCC=O)CS1   0.0
NS(=O)(=O)[C@@]1(Sc2nnsn2)C[C@@H](OCCC=O)CS1  1.0

C9H17NO2 (±0.5 kcal/mol)

isomer                  enthalpy above the lowest of these (kcal/mol)
CC(=O)O/C=C/N(C)CC(C)C  7.4
COC(=O)/C=C/N(C)CC(C)C  0.0
COC/C=C/N(C)CCC(C)=O    27.5

C10H11NO4S (±0.3 kcal/mol)

isomer                                   enthalpy above the lowest of these (kcal/mol)
CS(=O)(=O)[C@@H]1COC(=O)[C@H]1c1ccncc1   0.0
CS(=O)(=O)[C@@H]1COC(=O)[C@@H]1c1ccncc1  2.7